# Calculated effects of one substituent (isolated molecules, 298.15 K, machine-learned potential, ±2 kJ/mol)

## Bond dissociation enthalpy

| substituent | molecule | product | bond dissociation enthalpy (kJ/mol) |
| --- | --- | --- | --- |
| formyl | CC(C)(C)COC(=O)CC=O | CC(C)(C)CO[C]=O + [CH2]C=O | 353 |
| cyano | CC(C)(C)COC(=O)CC#N | CC(C)(C)CO[C]=O + [CH2]C#N | 348 |
| acetamido | CC(=O)NCC(=O)OCC(C)(C)C | [CH2]NC(C)=O + CC(C)(C)CO[C]=O | 365 |
| cyclopropyl | CC(C)(C)COC(=O)CC1CC1 | CC(C)(C)CO[C]=O + [CH2]C1CC1 | 377 |
| methoxycarbonyl | COC(=O)CC(=O)OCC(C)(C)C | [CH2]C(=O)OC + CC(C)(C)CO[C]=O | 366 |
| ethyl | CCCC(=O)OCC(C)(C)C | [CH2]CC + CC(C)(C)CO[C]=O | 391 |
| bromo | CC(C)(C)COC(=O)CBr | CC(C)(C)CO[C]=O + [CH2]Br | 374 |
| isopropyl | CC(C)CC(=O)OCC(C)(C)C | [CH2]C(C)C + CC(C)(C)CO[C]=O | 392 |
| trifluoromethyl | CC(C)(C)COC(=O)CC(F)(F)F | CC(C)(C)CO[C]=O + [CH2]C(F)(F)F | 386 |
| ethynyl | C#CCC(=O)OCC(C)(C)C | C#C[CH2] + CC(C)(C)CO[C]=O | 333 |
| vinyl | C=CCC(=O)OCC(C)(C)C | [CH2]C=C + CC(C)(C)CO[C]=O | 326 |
| hydroxymethyl | CC(C)(C)COC(=O)CCO | CC(C)(C)CO[C]=O + [CH2]CO | 401 |
| nitro | CC(C)(C)COC(=O)C[N+](=O)[O-] | CC(C)(C)CO[C]=O + [CH2][N+](=O)[O-] | 372 |
| phenyl | CC(C)(C)COC(=O)Cc1ccccc1 | CC(C)(C)CO[C]=O + [CH2]c1ccccc1 | 340 |
| amino | CC(C)(C)COC(=O)CN | CC(C)(C)CO[C]=O + [CH2]N | 362 |
| phosphono | CC(C)(C)COC(=O)CP(=O)(O)O | CC(C)(C)CO[C]=O + [CH2]P(=O)(O)O | 397 |
| dimethylamino | CN(C)CC(=O)OCC(C)(C)C | [CH2]N(C)C + CC(C)(C)CO[C]=O | 349 |
| acetoxy | CC(=O)OCC(=O)OCC(C)(C)C | [CH2]OC(C)=O + CC(C)(C)CO[C]=O | 381 |
| methylsulfonyl | CC(C)(C)COC(=O)CS(C)(=O)=O | CC(C)(C)CO[C]=O + [CH2]S(C)(=O)=O | 394 |
| fluoro | CC(C)(C)COC(=O)CF | CC(C)(C)CO[C]=O + [CH2]F | 379 |

## Deprotonation enthalpy

| substituent | molecule | product | deprotonation enthalpy (kJ/mol) |
| --- | --- | --- | --- |
| formyl | CC(CC=O)C(C)(C)C | CC([CH-]C=O)C(C)(C)C | 1507 |
| methoxycarbonyl | COC(=O)CC(C)C(C)(C)C | COC(=O)[CH-]C(C)C(C)(C)C | 1539 |
| nitro | CC(C[N+](=O)[O-])C(C)(C)C | CC([CH-][N+](=O)[O-])C(C)(C)C | 1480 |
| cyano | CC(CC#N)C(C)(C)C | CC([CH-]C#N)C(C)(C)C | 1555 |
| carbamoyl | CC(CC(N)=O)C(C)(C)C | CC([CH-]C(N)=O)C(C)(C)C | 1551 |
| acetyl | CC(=O)CC(C)C(C)(C)C | CC(=O)[CH-]C(C)C(C)(C)C | 1517 |
| carboxy | CC(CC(=O)O)C(C)(C)C | CC([CH-]C(=O)O)C(C)(C)C | 1527 |
| methylsulfonyl | CC(CS(C)(=O)=O)C(C)(C)C | CC([CH-]S(C)(=O)=O)C(C)(C)C | 1530 |

## Proton affinity

| substituent | molecule | product | proton affinity (kJ/mol) |
| --- | --- | --- | --- |
| 4-methylphenyl | Cc1ccc(NC(=S)NCl)cc1 | Cc1ccc(NC(=[SH+])NCl)cc1 | 910 |
| cyclobutyl | S=C(NCl)NC1CCC1 | [SH+]=C(NCl)NC1CCC1 | 896 |
| propargyl | C#CCNC(=S)NCl | C#CCNC(=[SH+])NCl | 882 |
| H | NC(=S)NCl | NC(=[SH+])NCl | 869 |
| cyanomethyl | N#CCNC(=S)NCl | N#CCNC(=[SH+])NCl | 848 |
| vinyl | C=CNC(=S)NCl | C=CNC(=[SH+])NCl | 873 |
| methoxymethyl | COCNC(=S)NCl | COCNC(=[SH+])NCl | 892 |